# Reaction enthalpies from bond strengths (calculated, isolated molecules, 298.15 K, bond dissociation enthalpies in kJ/mol, machine-learned potential, ±2 kJ/mol)

COC(=O)CC(=N)OCC1CCC1 + hydrogen sulfide (S) → COC(=O)CC(=N)S + hydroxymethylcyclobutane (OCC1CCC1); broken C-O in COC(=O)CC(=N)OCC1CCC1 415.6, S-H in hydrogen sulfide (S) 380.5; formed C-S in COC(=O)CC(=N)S 324.2, O-H in hydroxymethylcyclobutane (OCC1CCC1) 436.2; ΔH 796.1 - 760.4 = 35.7 kJ/mol